Conformers, calculated (gas phase, atoms numbered as in the SMILES, hydrogens last, ±0.1 kcal/mol):

C=C[C@]1(N)N[C@H](C)C[C@H]1O

conformer: shape | relative energy (kcal/mol)
1: C1-C2-C3-N4 19°; C2-C3-N4-H14 -92°; C8-C9-O10-H24 128°; hydrogen bond O10-H···N4 1.91 Å | 0.00
2: C1-C2-C3-N4 -106°; C2-C3-N4-H14 -74°; C8-C9-O10-H24 144°; hydrogen bond O10-H···N4 2.07 Å | 0.71
3: C1-C2-C3-N4 -10°; C2-C3-N4-H14 -158°; C8-C9-O10-H24 100°; hydrogen bond O10-H···N4 1.98 Å | 0.75
4: C1-C2-C3-N4 -101°; C2-C3-N4-H14 5°; C8-C9-O10-H24 80°; hydrogen bond O10-H···N4 2.06 Å | 1.01
5: C1-C2-C3-N4 -100°; C2-C3-N4-H14 39°; C8-C9-O10-H24 92°; hydrogen bond O10-H···N4 1.93 Å | 1.30

C=C[C@]1(N)N[C@H](C)C[C@@H]1O

1: C1-C2-C3-N4 0°; C2-C3-N4-H14 61°; C8-C9-O10-H24 -62° | 0.00
2: C1-C2-C3-N4 -23°; C2-C3-N4-H14 -69°; C8-C9-O10-H24 -179° | 0.24
3: C1-C2-C3-N4 126°; C2-C3-N4-H14 -67°; C8-C9-O10-H24 -164° | 0.25
4: C1-C2-C3-N4 -4°; C2-C3-N4-H14 -171°; C8-C9-O10-H24 -166° | 0.80
5: C1-C2-C3-N4 -107°; C2-C3-N4-H14 -68°; C8-C9-O10-H24 51° | 1.91

C=C[C@]1(N)N[C@@H](C)C[C@H]1O

1: C1-C2-C3-N4 111°; C2-C3-N4-H14 -71°; C8-C9-O10-H24 144°; hydrogen bond O10-H···N4 2.08 Å | 0.00
2: C1-C2-C3-N4 137°; C2-C3-N4-H14 -148°; C8-C9-O10-H24 102°; hydrogen bond O10-H···N4 1.94 Å | 0.38
3: C1-C2-C3-N4 -12°; C2-C3-N4-H14 -155°; C8-C9-O10-H24 103°; hydrogen bond O10-H···N4 1.96 Å | 0.39
4: C1-C2-C3-N4 114°; C2-C3-N4-H14 171°; C8-C9-O10-H24 -67° | 1.66
5: C1-C2-C3-N4 -6°; C2-C3-N4-H14 -70°; C8-C9-O10-H24 143°; hydrogen bond O10-H···N4 2.07 Å | 1.79

C=C[C@]1(N)N[C@@H](C)C[C@@H]1O

1: C1-C2-C3-N4 125°; C2-C3-N4-H14 -169°; C8-C9-O10-H24 -176° | 0.00
2: C1-C2-C3-N4 -14°; C2-C3-N4-H14 179°; C8-C9-O10-H24 -174° | 0.87
3: C1-C2-C3-N4 158°; C2-C3-N4-H14 -179°; C8-C9-O10-H24 -160° | 1.20
4: C1-C2-C3-N4 2°; C2-C3-N4-H14 71°; C8-C9-O10-H24 -67° | 1.98
5: C1-C2-C3-N4 11°; C2-C3-N4-H14 -72°; C8-C9-O10-H24 -31° | 2.37

OCC[C@H]1CCC[C@](F)(Cc2ncc(Br)[nH]2)C1

1: H18-O1-C2-C3 61°; O1-C2-C3-C4 -177°; C2-C3-C4-C5 172°; C7-C8-C10-C11 -175°; C8-C10-C11-N12 117°; C3 on C4 equatorial; F9 on C8 equatorial; C10 on C8 axial | 0.00
2: H18-O1-C2-C3 -175°; O1-C2-C3-C4 -174°; C2-C3-C4-C5 173°; C7-C8-C10-C11 53°; C8-C10-C11-N12 -123°; C3 on C4 equatorial; F9 on C8 equatorial; C10 on C8 axial | 0.56
3: H18-O1-C2-C3 43°; O1-C2-C3-C4 83°; C2-C3-C4-C5 -176°; C7-C8-C10-C11 -176°; C8-C10-C11-N12 154°; C3 on C4 axial; F9 on C8 axial; C10 on C8 equatorial; hydrogen bond N16-H···O1 1.96 Å | 0.66
4: H18-O1-C2-C3 178°; O1-C2-C3-C4 57°; C2-C3-C4-C5 64°; C7-C8-C10-C11 55°; C8-C10-C11-N12 -123°; C3 on C4 axial; F9 on C8 axial; C10 on C8 equatorial | 1.62
5: H18-O1-C2-C3 -59°; O1-C2-C3-C4 178°; C2-C3-C4-C5 69°; C7-C8-C10-C11 179°; C8-C10-C11-N12 122°; C3 on C4 axial; F9 on C8 axial; C10 on C8 equatorial | 2.24

C[C@H](CN)Cc1ccccc1

1: C1-C2-C3-N4 -62°; C2-C3-N4-H18 73°; C1-C2-C5-C6 -174°; C2-C5-C6-C7 -99° | 0.00
2: C1-C2-C3-N4 177°; C2-C3-N4-H18 -64°; C1-C2-C5-C6 63°; C2-C5-C6-C7 87° | 0.06
3: C1-C2-C3-N4 173°; C2-C3-N4-H18 -71°; C1-C2-C5-C6 -65°; C2-C5-C6-C7 106° | 0.26
4: C1-C2-C3-N4 63°; C2-C3-N4-H18 -174°; C1-C2-C5-C6 -64°; C2-C5-C6-C7 -76° | 0.71
5: C1-C2-C3-N4 -62°; C2-C3-N4-H18 -61°; C1-C2-C5-C6 -175°; C2-C5-C6-C7 -105° | 0.86